Proton affinities of O=C(S)Cc1cccs1, calculated (gas phase, 298.15 K, machine-learned potential, ±0.02 eV):

ion formed: atom, proton affinity (eV)
[OH+]=C(S)Cc1cccs1: O, 8.653
O=C([SH2+])Cc1cccs1: S, 8.069